Computed heats of reaction (isolated molecules, 298.15 K, machine-learned potential, ±0.03 eV):

reaction                                                       type                                             reaction enthalpy (eV)
O=Cc1cc(=O)cco1 + C = C=O + Cc1cc(=O)cco1                      exchange of groups with methane                  0.223
O=c1ccoc(CO)c1 + ClCl = O=c1cc(CO)occ1Cl + Cl                  chlorination of the aromatic ring                -1.119
O=c1ccoc(Cl)c1 + ClCl = O=c1cc(Cl)oc(Cl)c1 + Cl                chlorination of the aromatic ring                -1.152
O=c1ccoc(S)c1 + O[N+](=O)[O-] = O=c1ccoc(S)c1[N+](=O)[O-] + O  nitration of the aromatic ring with nitric acid  -0.938